**Enthalpies of homolysis (calculated, gas phase, 298.15 K, ±2 kJ/mol)**

**CC(=O)OC(C)CC=O**

| bond | radicals formed | enthalpy of homolysis (kJ/mol) |
| --- | --- | --- |
| C-C | C[CH]OC(C)=O + [CH2]C=O | 342.1 |
| C-C | [CH2]C(C)OC(C)=O + [CH]=O | 352.0 |
| C-H | CC(=O)OC(C)C[C]=O + [H] | 374.5 |
| C-O | CC([O])=O + C[CH]CC=O | 375.0 |
| C-C | CC(=O)O[CH]CC=O + [CH3] | 378.1 |
| C-H | CC(=O)OC(C)[CH]C=O + [H] | 387.1 |
| C-C | [CH3] + CC(CC=O)O[C]=O | 393.8 |
| C-H | [CH2]C(=O)OC(C)CC=O + [H] | 413.6 |
| C-H | C[C](CC=O)OC(C)=O + [H] | 414.4 |
| C-O | C[C]=O + CC([O])CC=O | 420.7 |
| C-H | [CH2]C(CC=O)OC(C)=O + [H] | 431.3 |

**CC(=O)OC(CC=O)CCc1ccccc1**

| bond | radicals formed | enthalpy of homolysis (kJ/mol) |
| --- | --- | --- |
| C-C | [CH2]C(CC=O)OC(C)=O + [CH2]c1ccccc1 | 331.7 |
| C-C | CC(=O)O[CH]CCc1ccccc1 + [CH2]C=O | 344.5 |
| C-C | [CH2]C(CCc1ccccc1)OC(C)=O + [CH]=O | 351.5 |
| C-H | CC(=O)OC(C[CH]c1ccccc1)CC=O + [H] | 372.2 |
| C-H | CC(=O)OC(C[C]=O)CCc1ccccc1 + [H] | 373.9 |
| C-O | CC([O])=O + O=CC[CH]CCc1ccccc1 | 378.2 |
| C-C | CC(=O)O[CH]CC=O + [CH2]Cc1ccccc1 | 380.1 |
| C-H | CC(=O)OC([CH]C=O)CCc1ccccc1 + [H] | 385.7 |
| C-C | [CH3] + O=[C]OC(CC=O)CCc1ccccc1 | 393.1 |
| C-H | [CH2]C(=O)OC(CC=O)CCc1ccccc1 + [H] | 412.0 |
| C-H | CC(=O)O[C](CC=O)CCc1ccccc1 + [H] | 412.8 |
| C-O | C[C]=O + [O]C(CC=O)CCc1ccccc1 | 419.3 |
| C-H | CC(=O)OC([CH]Cc1ccccc1)CC=O + [H] | 419.5 |
| C-C | [CH2]CC(CC=O)OC(C)=O + [c]1ccccc1 | 433.3 |
| C-H | CC(=O)OC(CC=O)CCc1c[c]ccc1 + [H] | 470.9 |
| C-H | CC(=O)OC(CC=O)CCc1[c]cccc1 + [H] | 471.1 |
| C-H | CC(=O)OC(CC=O)CCc1cc[c]cc1 + [H] | 472.4 |

**CC(=O)OCC(CC=O)c1cccs1**

| bond | radicals formed | enthalpy of homolysis (kJ/mol) |
| --- | --- | --- |
| C-C | CC(=O)OC[CH]c1cccs1 + [CH2]C=O | 288.4 |
| C-C | [CH2]OC(C)=O + O=CC[CH]c1cccs1 | 311.0 |
| C-C | [CH2]C(COC(C)=O)c1cccs1 + [CH]=O | 351.7 |
| C-H | CC(=O)OC[C](CC=O)c1cccs1 + [H] | 355.5 |
| C-H | CC(=O)OCC(C[C]=O)c1cccs1 + [H] | 374.4 |
| C-O | CC([O])=O + [CH2]C(CC=O)c1cccs1 | 376.3 |
| C-H | CC(=O)OCC([CH]C=O)c1cccs1 + [H] | 380.9 |
| C-C | [CH3] + O=[C]OCC(CC=O)c1cccs1 | 397.2 |
| C-H | [CH2]C(=O)OCC(CC=O)c1cccs1 + [H] | 414.4 |
| C-O | C[C]=O + [O]CC(CC=O)c1cccs1 | 415.6 |
| C-H | CC(=O)O[CH]C(CC=O)c1cccs1 + [H] | 416.5 |
| C-C | CC(=O)OC[CH]CC=O + [c]1cccs1 | 448.9 |
| C-H | CC(=O)OCC(CC=O)c1c[c]cs1 + [H] | 483.3 |
| C-H | CC(=O)OCC(CC=O)c1[c]ccs1 + [H] | 484.6 |
| C-H | CC(=O)OCC(CC=O)c1cc[c]s1 + [H] | 492.3 |

**CC(Br)CC=O**

| bond | radicals formed | enthalpy of homolysis (kJ/mol) |
| --- | --- | --- |
| C-Br | C[CH]CC=O + [Br] | 294.6 |
| C-C | [CH2]C(C)Br + [CH]=O | 338.3 |
| C-C | C[CH]Br + [CH2]C=O | 341.4 |
| C-H | CC(Br)C[C]=O + [H] | 373.9 |
| C-C | [CH3] + O=CC[CH]Br | 377.0 |
| C-H | CC(Br)[CH]C=O + [H] | 379.5 |
| C-H | C[C](Br)CC=O + [H] | 407.7 |
| C-H | [CH2]C(Br)CC=O + [H] | 424.1 |

**CC(C)(C)C(CC=O)CC=O**

| bond | radicals formed | enthalpy of homolysis (kJ/mol) |
| --- | --- | --- |
| C-C | CC(C)(C)[CH]CC=O + [CH2]C=O | 331.6 |
| C-C | C[C](C)C + O=CC[CH]CC=O | 343.0 |
| C-C | [CH2]C(CC=O)C(C)(C)C + [CH]=O | 347.6 |
| C-C | [CH3] + C[C](C)C(CC=O)CC=O | 357.5 |
| C-H | CC(C)(C)C(C[C]=O)CC=O + [H] | 373.9 |
| C-H | CC(C)(C)C([CH]C=O)CC=O + [H] | 374.9 |
| C-H | CC(C)(C)[C](CC=O)CC=O + [H] | 399.2 |
| C-H | [CH2]C(C)(C)C(CC=O)CC=O + [H] | 425.5 |

**CC(C)(C)C(CC=O)CCCl**

| bond | radicals formed | enthalpy of homolysis (kJ/mol) |
| --- | --- | --- |
| C-C | CC(C)(C)[CH]CCCl + [CH2]C=O | 329.2 |
| C-C | [CH2]C(CCCl)C(C)(C)C + [CH]=O | 342.5 |
| C-C | C[C](C)C + O=CC[CH]CCCl | 343.3 |
| C-C | [CH3] + C[C](C)C(CC=O)CCCl | 352.6 |
| C-Cl | [CH2]CC(CC=O)C(C)(C)C + [Cl] | 353.4 |
| C-C | CC(C)(C)[CH]CC=O + [CH2]CCl | 357.0 |
| C-C | [CH2]C(CC=O)C(C)(C)C + [CH2]Cl | 366.9 |
| C-H | CC(C)(C)C([CH]C=O)CCCl + [H] | 371.0 |
| C-H | CC(C)(C)C(C[C]=O)CCCl + [H] | 374.5 |
| C-H | CC(C)(C)[C](CC=O)CCCl + [H] | 400.7 |
| C-H | CC(C)(C)C([CH]CCl)CC=O + [H] | 402.4 |
| C-H | CC(C)(C)C(C[CH]Cl)CC=O + [H] | 405.9 |
| C-H | [CH2]C(C)(C)C(CC=O)CCCl + [H] | 426.1 |